# Reaction enthalpies from bond strengths, computed (gas phase, 298.15 K, bond dissociation enthalpies in kJ/mol, machine-learned potential, ±1.8 kJ/mol)

CCC1CC1 (ethylcyclopropane) + C (methane) -> CC(C)C1CC1 (isopropylcyclopropane) + [H][H] (hydrogen): ΔH 44.4 kJ/mol
  broken: C-H in CCC1CC1 (ethylcyclopropane) 405.5, C-H in C (methane) 438.0
  formed: C-C in CC(C)C1CC1 (isopropylcyclopropane) 363.7, H-H in [H][H] (hydrogen) 435.4